# Computed bond lengths and angles (gas phase, atoms numbered as in the SMILES, hydrogens last)

## CC(=O)C[C@@H]1O[C@H]1C(F)F

bond    length (Å)
C1-C2   1.504
C2=O3   1.209
C2-C4   1.520
C4-C5   1.496
C5-O6   1.434
O6-C7   1.424
C7-C8   1.494
C8-F9   1.355
C8-F10  1.359
C7-C5   1.458

angle      value (degrees)
C1-C2-O3   122.6
C1-C2-C4   116.2
O3-C2-C4   121.3
C2-C4-C5   112.4
C4-C5-O6   115.7
C4-C5-C7   120.7
O6-C5-C7   59.0
C5-O6-C7   61.4
O6-C7-C8   114.5
O6-C7-C5   59.6
C8-C7-C5   119.6
C7-C8-F9   110.1
C7-C8-F10  109.3
F9-C8-F10  107.1

## CC(=O)C[C@@H]1O[C@H]1C(N)=O

bond    length (Å)
C1-C2   1.504
C2=O3   1.210
C2-C4   1.519
C4-C5   1.495
C5-O6   1.432
O6-C7   1.431
C7-C8   1.500
C8-N9   1.351
C8=O10  1.216
C7-C5   1.465

angle      value (degrees)
C1-C2-O3   122.5
C1-C2-C4   116.2
O3-C2-C4   121.3
C2-C4-C5   112.3
C4-C5-O6   115.6
C4-C5-C7   120.9
O6-C5-C7   59.2
C5-O6-C7   61.6
O6-C7-C8   116.9
O6-C7-C5   59.2
C8-C7-C5   120.0
C7-C8-N9   114.2
C7-C8-O10  120.7
N9-C8-O10  125.0

## CC(=O)C[C@@H]1O[C@H]1[C@@H]1CO1

bond    length (Å)
C1-C2   1.505
C2=O3   1.212
C2-C4   1.515
C4-C5   1.497
C5-O6   1.435
O6-C7   1.434
C7-C8   1.486
C8-C9   1.464
C9-O10  1.432
C7-C5   1.455
O10-C8  1.422

angle      value (degrees)
C1-C2-O3   122.1
C1-C2-C4   116.4
O3-C2-C4   121.5
C2-C4-C5   112.1
C4-C5-O6   116.2
C4-C5-C7   121.1
O6-C5-C7   59.5
C5-O6-C7   61.0
O6-C7-C8   117.2
O6-C7-C5   59.6
C8-C7-C5   120.9
C7-C8-C9   119.1
C7-C8-O10  116.4
C9-C8-O10  59.5